Reaction enthalpies from bond strengths, computed (isolated molecules, 298.15 K, bond dissociation enthalpies in kcal/mol, ±0.6 kcal/mol)

CN(C)c1cccc(C=CCCl)c1 + hydrogen bromide (Br) → ClCBr + C=Cc1cccc(N(C)C)c1: ΔH 11.4 kcal/mol
  broken: C-C in CN(C)c1cccc(C=CCCl)c1 99.5, Br-H in hydrogen bromide (Br) 87.2
  formed: C-Br in ClCBr 64.6, C-H in C=Cc1cccc(N(C)C)c1 110.7